Computed positions (Å) and forces (meV/Å, ±9), one bond to hydrogen stretched or pressed. Atoms in the order of the SMILES, hydrogens last

| molecule | bond | relaxed length (Å) | length (Å) | force on H, away from its neighbour (meV/Å) | energy above the relaxed shape (meV) |
| --- | --- | --- | --- | --- | --- |
| C=NC(=O)Cc1ccco1 | C5–H14 | 1.090 | 1.417 | -4522 | 999 |
| C=C[C@@H](Cl)OC/C=C/SC | C10–H20 | 1.086 | 0.999 | 3821 | 154 |

C=NC(=O)Cc1ccco1:

atom x y z Fx Fy Fz
C1 0.793 2.178 1.001 21 -8 -5
N2 -0.167 1.511 1.492 25 17 -10
C3 0.109 0.233 2.017 -361 69 43
O4 0.771 0.066 3.011 20 -64 -36
C5 -0.591 -0.892 1.278 -3548 267 772
C6 -0.395 -0.804 -0.189 -378 28 -32
C7 -1.231 -0.651 -1.246 18 -7 -11
C8 -0.403 -0.596 -2.413 14 8 -16
C9 0.872 -0.714 -1.973 -40 -4 -24
O10 0.900 -0.844 -0.618 45 -1 114
H11 0.600 3.176 0.627 -3 1 6
H12 1.808 1.788 0.938 -2 2 -7
H13 -0.216 -1.829 1.683 -255 -21 75
H14 -1.978 -0.800 1.553 4425 -285 -887
H15 -2.304 -0.583 -1.197 9 5 13
H16 -0.715 -0.482 -3.435 -2 -4 -1
H17 1.826 -0.735 -2.466 9 0 3

C=C[C@@H](Cl)OC/C=C/SC:

atom x y z Fx Fy Fz
C1 -0.415 0.810 3.637 -42 -14 42
C2 0.673 1.028 2.905 42 11 -58
C3 0.705 0.771 1.442 -14 0 31
Cl4 0.836 2.390 0.577 -2 0 5
O5 1.785 -0.024 1.146 -2 1 -30
C6 1.865 -0.443 -0.227 -10 -20 37
C7 0.684 -1.249 -0.655 20 14 1
C8 -0.204 -0.772 -1.532 -18 -23 -2
S9 -1.642 -1.621 -2.039 50 31 19
C10 -2.188 -0.527 -3.363 3117 1366 1234
H11 -0.422 0.998 4.700 -1 1 -7
H12 -1.327 0.438 3.188 3 2 0
H13 1.592 1.401 3.337 0 -4 3
H14 -0.234 0.363 1.069 10 4 -2
H15 2.781 -1.027 -0.268 6 -2 -2
H16 1.976 0.439 -0.860 5 5 -12
H17 0.552 -2.228 -0.209 -3 5 0
H18 -0.069 0.217 -1.959 1 3 -1
H19 -2.361 0.477 -2.985 67 15 20
H20 -3.050 -0.900 -3.704 -3295 -1435 -1297
H21 -1.463 -0.508 -4.172 67 35 17